## Bonds broken and formed, calculated (gas phase, 298.15 K, bond dissociation enthalpies in kcal/mol, from a machine-learned potential, ±0.5 kcal/mol)

CSc1ccncc1NC(C)=O + [H][H] → CC(=O)Nc1cnccc1S + C; broken S-C in CSc1ccncc1NC(C)=O 65.7, H-H in [H][H] 104.1; formed S-H in CC(=O)Nc1cnccc1S 78.6, C-H in C 104.7; ΔH 169.8 - 183.3 = -13.5 kcal/mol